**Geometry and vibrations of C=C[C@H](O/C=C\[C@@H]1CO1)C(C)=O, C9H12O3, computed (isolated molecules, Å, at the energy minimum)**

Vibrational wavenumbers, cm⁻¹: 18, 44, 54, 69, 100, 102, 161, 205, 211, 267, 285, 322, 373, 464, 503, 548, 571, 586, 650, 711, 773, 823, 841, 858, 937, 954, 955, 964, 996, 1015, 1024, 1057, 1083, 1102, 1158, 1171, 1179, 1201, 1254, 1269, 1272, 1281, 1317, 1354, 1376, 1396, 1447, 1469, 1474, 1479, 1529, 1691, 1722, 1779, 3028, 3046, 3107, 3118, 3161, 3162, 3166, 3168, 3182, 3202, 3207, 3258
Zero-point energy: 510 kJ/mol
Entropy at 298.15 K (vibrations below 60 cm^-1 counted as 60): 480.6 J/(mol K)
Rotational constants (GHz): 1.567, 0.487, 0.432

24
C=C[C@H](O/C=C\[C@@H]1CO1)C(C)=O
H 0.7773 -0.2275 2.6673
C 1.0784 -1.4680 0.2269
C 0.4972 1.7448 -1.1895
H -2.1010 -2.3373 -0.9303
H -1.3915 -0.7165 -1.1426
C 0.9645 -1.2893 2.7204
C 1.1417 -2.0153 1.6199
H -1.6641 -1.3236 0.4801
H 1.7736 0.0945 -1.5682
H 1.0193 -1.7511 3.6949
H -1.5424 3.4413 -1.9518
H -2.4298 3.4455 -0.3418
H -0.6684 1.9564 0.6382
C -1.4998 3.3052 -0.8779
C -0.4700 2.4265 -0.3162
C 1.0677 0.5750 -0.9006
H 2.0218 -1.6665 -0.2917
O -0.3475 3.8573 -0.2472
H 0.7762 2.2353 -2.1110
H 1.3321 -3.0798 1.6732
C -1.3906 -1.6202 -0.5323
O 0.8215 -0.0776 0.2714
O 0.2511 -3.2822 -1.0583
C -0.0173 -2.2269 -0.5329